**Calculated bond strengths (gas phase, 298.15 K, some bonds left out, machine-learned potential, ±2 kJ/mol)**

**COC(=O)SC1(Nc2cc(S(N)(=O)=O)cnn2)NC1[N+](=O)[O-]**

{"bond": "C-S", "radicals_formed": "COC(=O)[S] + NS(=O)(=O)c1cnnc(N[C]2NC2[N+](=O)[O-])c1", "bond_dissociation_enthalpy_kj_per_mol": 320}
{"bond": "N-S", "radicals_formed": "COC(=O)SC1(Nc2cc([S](=O)=O)cnn2)NC1[N+](=O)[O-] + amino radical, [NH2]", "bond_dissociation_enthalpy_kj_per_mol": 327}
{"bond": "C-S", "radicals_formed": "CO[C]=O + NS(=O)(=O)c1cnnc(NC2([S])NC2[N+](=O)[O-])c1", "bond_dissociation_enthalpy_kj_per_mol": 334}
{"bond": "C-S", "radicals_formed": "COC(=O)SC1(Nc2c[c]cnn2)NC1[N+](=O)[O-] + N[S](=O)=O", "bond_dissociation_enthalpy_kj_per_mol": 339}
{"bond": "C-N", "radicals_formed": "COC(=O)S[C]1NC1[N+](=O)[O-] + [NH]c1cc(S(N)(=O)=O)cnn1", "bond_dissociation_enthalpy_kj_per_mol": 346}
{"bond": "C-O", "radicals_formed": "methoxy radical, C[O] + NS(=O)(=O)c1cnnc(NC2(S[C]=O)NC2[N+](=O)[O-])c1", "bond_dissociation_enthalpy_kj_per_mol": 406}
{"bond": "N-H", "radicals_formed": "COC(=O)SC1([N]c2cc(S(N)(=O)=O)cnn2)NC1[N+](=O)[O-] + hydrogen atom, [H]", "bond_dissociation_enthalpy_kj_per_mol": 415}
{"bond": "C-H", "radicals_formed": "[CH2]OC(=O)SC1(Nc2cc(S(N)(=O)=O)cnn2)NC1[N+](=O)[O-] + hydrogen atom, [H]", "bond_dissociation_enthalpy_kj_per_mol": 420}
{"bond": "C-N", "radicals_formed": "COC(=O)SC1([NH])NC1[N+](=O)[O-] + NS(=O)(=O)c1c[c]nnc1", "bond_dissociation_enthalpy_kj_per_mol": 429}
{"bond": "N-H", "radicals_formed": "COC(=O)SC1(Nc2cc(S(N)(=O)=O)cnn2)[N]C1[N+](=O)[O-] + hydrogen atom, [H]", "bond_dissociation_enthalpy_kj_per_mol": 434}
{"bond": "C-H", "radicals_formed": "COC(=O)SC1(Nc2cc(S(N)(=O)=O)cnn2)N[C]1[N+](=O)[O-] + hydrogen atom, [H]", "bond_dissociation_enthalpy_kj_per_mol": 443}
{"bond": "N-H", "radicals_formed": "COC(=O)SC1(Nc2cc(S([NH])(=O)=O)cnn2)NC1[N+](=O)[O-] + hydrogen atom, [H]", "bond_dissociation_enthalpy_kj_per_mol": 449}
{"bond": "C-H", "radicals_formed": "COC(=O)SC1(Nc2cc(S(N)(=O)=O)[c]nn2)NC1[N+](=O)[O-] + hydrogen atom, [H]", "bond_dissociation_enthalpy_kj_per_mol": 463}
{"bond": "C-H", "radicals_formed": "COC(=O)SC1(Nc2[c]c(S(N)(=O)=O)cnn2)NC1[N+](=O)[O-] + hydrogen atom, [H]", "bond_dissociation_enthalpy_kj_per_mol": 474}

**FC(F)(F)c1ccnc(C2CC2)n1**

{"bond": "C-C", "radicals_formed": "F[C](F)F + [c]1ccnc(C2CC2)n1", "bond_dissociation_enthalpy_kj_per_mol": 428}
{"bond": "C-H", "radicals_formed": "FC(F)(F)c1ccnc([C]2CC2)n1 + hydrogen atom, [H]", "bond_dissociation_enthalpy_kj_per_mol": 433}
{"bond": "C-H", "radicals_formed": "FC(F)(F)c1c[c]nc(C2CC2)n1 + hydrogen atom, [H]", "bond_dissociation_enthalpy_kj_per_mol": 447}
{"bond": "C-H", "radicals_formed": "FC(F)(F)c1ccnc(C2[CH]C2)n1 + hydrogen atom, [H]", "bond_dissociation_enthalpy_kj_per_mol": 457}
{"bond": "C-C", "radicals_formed": "FC(F)(F)c1ccn[c]n1 + [CH]1CC1", "bond_dissociation_enthalpy_kj_per_mol": 483}
{"bond": "C-H", "radicals_formed": "FC(F)(F)c1[c]cnc(C2CC2)n1 + hydrogen atom, [H]", "bond_dissociation_enthalpy_kj_per_mol": 486}
{"bond": "C-F", "radicals_formed": "fluorine atom, [F] + F[C](F)c1ccnc(C2CC2)n1", "bond_dissociation_enthalpy_kj_per_mol": 495}

**NCCOC(=O)C(O)O**

{"bond": "C-C", "radicals_formed": "[CH2]N + [CH2]OC(=O)C(O)O", "bond_dissociation_enthalpy_kj_per_mol": 352}
{"bond": "C-H", "radicals_formed": "NCCOC(=O)[C](O)O + hydrogen atom, [H]", "bond_dissociation_enthalpy_kj_per_mol": 354}
{"bond": "C-O", "radicals_formed": "NCCOC(=O)[CH]O + hydroxyl radical, [OH]", "bond_dissociation_enthalpy_kj_per_mol": 357}
{"bond": "C-N", "radicals_formed": "amino radical, [NH2] + [CH2]COC(=O)C(O)O", "bond_dissociation_enthalpy_kj_per_mol": 366}
{"bond": "C-H", "radicals_formed": "N[CH]COC(=O)C(O)O + hydrogen atom, [H]", "bond_dissociation_enthalpy_kj_per_mol": 374}
{"bond": "C-C", "radicals_formed": "NCCO[C]=O + O[CH]O", "bond_dissociation_enthalpy_kj_per_mol": 380}
{"bond": "C-H", "radicals_formed": "NC[CH]OC(=O)C(O)O + hydrogen atom, [H]", "bond_dissociation_enthalpy_kj_per_mol": 420}
{"bond": "N-H", "radicals_formed": "[NH]CCOC(=O)C(O)O + hydrogen atom, [H]", "bond_dissociation_enthalpy_kj_per_mol": 423}
{"bond": "C-O", "radicals_formed": "NCC[O] + O=[C]C(O)O", "bond_dissociation_enthalpy_kj_per_mol": 426}
{"bond": "O-H", "radicals_formed": "NCCOC(=O)C([O])O + hydrogen atom, [H]", "bond_dissociation_enthalpy_kj_per_mol": 447}

**C=CC=C(C(=O)[SiH3])N(C)C**

{"bond": "C-N", "radicals_formed": "C=CC=C([N]C)C(=O)[SiH3] + methyl radical, [CH3]", "bond_dissociation_enthalpy_kj_per_mol": 255}
{"bond": "C-Si", "radicals_formed": "C=CC=C([C]=O)N(C)C + [SiH3]", "bond_dissociation_enthalpy_kj_per_mol": 297}
{"bond": "C-C", "radicals_formed": "C=CC=[C]N(C)C + O=[C][SiH3]", "bond_dissociation_enthalpy_kj_per_mol": 337}
{"bond": "C-H", "radicals_formed": "[CH2]N(C)C(=CC=C)C(=O)[SiH3] + hydrogen atom, [H]", "bond_dissociation_enthalpy_kj_per_mol": 374}
{"bond": "Si-H", "radicals_formed": "C=CC=C(C(=O)[SiH2])N(C)C + hydrogen atom, [H]", "bond_dissociation_enthalpy_kj_per_mol": 374}
{"bond": "C-N", "radicals_formed": "C=CC=[C]C(=O)[SiH3] + C[N]C", "bond_dissociation_enthalpy_kj_per_mol": 380}
{"bond": "C-H", "radicals_formed": "C=[C]C=C(C(=O)[SiH3])N(C)C + hydrogen atom, [H]", "bond_dissociation_enthalpy_kj_per_mol": 396}
{"bond": "C-H", "radicals_formed": "C=C[C]=C(C(=O)[SiH3])N(C)C + hydrogen atom, [H]", "bond_dissociation_enthalpy_kj_per_mol": 429}
{"bond": "C-H", "radicals_formed": "[CH]=CC=C(C(=O)[SiH3])N(C)C + hydrogen atom, [H]", "bond_dissociation_enthalpy_kj_per_mol": 471}
{"bond": "C-C", "radicals_formed": "vinyl radical, [CH]=C + [CH]=C(C(=O)[SiH3])N(C)C", "bond_dissociation_enthalpy_kj_per_mol": 484}

**C#CCC#[N+][O-]**

{"bond": "C-H", "radicals_formed": "C#C[CH]C#[N+][O-] + hydrogen atom, [H]", "bond_dissociation_enthalpy_kj_per_mol": 330}
{"bond": "C-C", "radicals_formed": "C#C[CH2] + [C]#[N+][O-]", "bond_dissociation_enthalpy_kj_per_mol": 338}
{"bond": "C-C", "radicals_formed": "[C]#C + [CH2]C#[N+][O-]", "bond_dissociation_enthalpy_kj_per_mol": 449}
{"bond": "C-H", "radicals_formed": "[C]#CCC#[N+][O-] + hydrogen atom, [H]", "bond_dissociation_enthalpy_kj_per_mol": 561}

**COC=Cc1ccc(C#N)cc1**

{"bond": "C-O", "radicals_formed": "methyl radical, [CH3] + N#Cc1ccc(C=C[O])cc1", "bond_dissociation_enthalpy_kj_per_mol": 237}
{"bond": "C-H", "radicals_formed": "[CH2]OC=Cc1ccc(C#N)cc1 + hydrogen atom, [H]", "bond_dissociation_enthalpy_kj_per_mol": 410}
{"bond": "C-O", "radicals_formed": "methoxy radical, C[O] + [CH]=Cc1ccc(C#N)cc1", "bond_dissociation_enthalpy_kj_per_mol": 422}
{"bond": "C-H", "radicals_formed": "COC=[C]c1ccc(C#N)cc1 + hydrogen atom, [H]", "bond_dissociation_enthalpy_kj_per_mol": 438}
{"bond": "C-H", "radicals_formed": "CO[C]=Cc1ccc(C#N)cc1 + hydrogen atom, [H]", "bond_dissociation_enthalpy_kj_per_mol": 455}
{"bond": "C-H", "radicals_formed": "COC=Cc1[c]cc(C#N)cc1 + hydrogen atom, [H]", "bond_dissociation_enthalpy_kj_per_mol": 475}
{"bond": "C-H", "radicals_formed": "COC=Cc1c[c]c(C#N)cc1 + hydrogen atom, [H]", "bond_dissociation_enthalpy_kj_per_mol": 478}
{"bond": "C-C", "radicals_formed": "[CH]=COC + N#Cc1cc[c]cc1", "bond_dissociation_enthalpy_kj_per_mol": 494}
{"bond": "C-C", "radicals_formed": "COC=Cc1cc[c]cc1 + [C]#N", "bond_dissociation_enthalpy_kj_per_mol": 564}

**O=[N+]([O-])CCC(CBr)c1ccccc1**

{"bond": "C-N", "radicals_formed": "O=[N+][O-] + [CH2]CC(CBr)c1ccccc1", "bond_dissociation_enthalpy_kj_per_mol": 261}
{"bond": "C-Br", "radicals_formed": "[CH2]C(CC[N+](=O)[O-])c1ccccc1 + bromine atom, [Br]", "bond_dissociation_enthalpy_kj_per_mol": 296}
{"bond": "C-C", "radicals_formed": "[CH2]C[N+](=O)[O-] + BrC[CH]c1ccccc1", "bond_dissociation_enthalpy_kj_per_mol": 324}
{"bond": "C-C", "radicals_formed": "O=[N+]([O-])CC[CH]c1ccccc1 + [CH2]Br", "bond_dissociation_enthalpy_kj_per_mol": 327}
{"bond": "C-H", "radicals_formed": "O=[N+]([O-])CC[C](CBr)c1ccccc1 + hydrogen atom, [H]", "bond_dissociation_enthalpy_kj_per_mol": 360}
{"bond": "C-C", "radicals_formed": "[CH2][N+](=O)[O-] + [CH2]C(CBr)c1ccccc1", "bond_dissociation_enthalpy_kj_per_mol": 382}
{"bond": "C-H", "radicals_formed": "O=[N+]([O-])[CH]CC(CBr)c1ccccc1 + hydrogen atom, [H]", "bond_dissociation_enthalpy_kj_per_mol": 406}
{"bond": "C-H", "radicals_formed": "O=[N+]([O-])CCC([CH]Br)c1ccccc1 + hydrogen atom, [H]", "bond_dissociation_enthalpy_kj_per_mol": 413}
{"bond": "C-C", "radicals_formed": "O=[N+]([O-])CC[CH]CBr + phenyl radical, [c]1ccccc1", "bond_dissociation_enthalpy_kj_per_mol": 414}
{"bond": "C-H", "radicals_formed": "O=[N+]([O-])C[CH]C(CBr)c1ccccc1 + hydrogen atom, [H]", "bond_dissociation_enthalpy_kj_per_mol": 417}
{"bond": "C-H", "radicals_formed": "O=[N+]([O-])CCC(CBr)c1[c]cccc1 + hydrogen atom, [H]", "bond_dissociation_enthalpy_kj_per_mol": 468}
{"bond": "C-H", "radicals_formed": "O=[N+]([O-])CCC(CBr)c1c[c]ccc1 + hydrogen atom, [H]", "bond_dissociation_enthalpy_kj_per_mol": 472}
{"bond": "C-H", "radicals_formed": "O=[N+]([O-])CCC(CBr)c1cc[c]cc1 + hydrogen atom, [H]", "bond_dissociation_enthalpy_kj_per_mol": 473}

**CCN1CCN(S(C)(=O)=O)CC1**

{"bond": "N-S", "radicals_formed": "CCN1CC[N]CC1 + C[S](=O)=O", "bond_dissociation_enthalpy_kj_per_mol": 305}
{"bond": "C-S", "radicals_formed": "CCN1CCN([S](=O)=O)CC1 + methyl radical, [CH3]", "bond_dissociation_enthalpy_kj_per_mol": 308}
{"bond": "C-N", "radicals_formed": "ethyl radical, [CH2]C + CS(=O)(=O)N1CC[N]CC1", "bond_dissociation_enthalpy_kj_per_mol": 342}
{"bond": "C-C", "radicals_formed": "methyl radical, [CH3] + [CH2]N1CCN(S(C)(=O)=O)CC1", "bond_dissociation_enthalpy_kj_per_mol": 347}
{"bond": "C-H", "radicals_formed": "C[CH]N1CCN(S(C)(=O)=O)CC1 + hydrogen atom, [H]", "bond_dissociation_enthalpy_kj_per_mol": 388}
{"bond": "C-H", "radicals_formed": "CCN1[CH]CN(S(C)(=O)=O)CC1 + hydrogen atom, [H]", "bond_dissociation_enthalpy_kj_per_mol": 392}
{"bond": "C-H", "radicals_formed": "CCN1C[CH]N(S(C)(=O)=O)CC1 + hydrogen atom, [H]", "bond_dissociation_enthalpy_kj_per_mol": 399}
{"bond": "C-H", "radicals_formed": "[CH2]CN1CCN(S(C)(=O)=O)CC1 + hydrogen atom, [H]", "bond_dissociation_enthalpy_kj_per_mol": 423}
{"bond": "C-H", "radicals_formed": "[CH2]S(=O)(=O)N1CCN(CC)CC1 + hydrogen atom, [H]", "bond_dissociation_enthalpy_kj_per_mol": 433}